A relaxed molecule: computed positions (Å); atoms in the order of the SMILES, hydrogens last

## CO[C@@H]1COO1

12
CO[C@@H]1COO1
C -1.068 1.218 0.978
O 0.108 0.445 0.794
C -0.018 -0.453 -0.240
C 1.288 -1.129 -0.556
O 1.383 -0.353 -1.774
O -0.002 0.156 -1.548
H -1.920 0.572 1.207
H -0.881 1.882 1.815
H -1.286 1.808 0.088
H -0.924 -1.054 -0.131
H 1.228 -2.193 -0.769
H 2.093 -0.896 0.136